Computed bond dissociation enthalpy by substituent (isolated molecules, 298.15 K, machine-learned potential, ±0.5 kcal/mol):

| substituent | molecule | product | bond dissociation enthalpy (kcal/mol) |
| --- | --- | --- | --- |
| dimethylamino | CN(C)CC(=O)c1cccc(N(C)C)c1 | CN(C)CC(=O)c1cc[c]c(N(C)C)c1 + [H] | 111.1 |
| isopropyl | CC(C)CC(=O)c1cccc(N(C)C)c1 | CC(C)CC(=O)c1cc[c]c(N(C)C)c1 + [H] | 111.3 |
| tert-butyl | CN(C)c1cccc(C(=O)CC(C)(C)C)c1 | CN(C)c1[c]ccc(C(=O)CC(C)(C)C)c1 + [H] | 111.3 |
| ethynyl | C#CCC(=O)c1cccc(N(C)C)c1 | C#CCC(=O)c1cc[c]c(N(C)C)c1 + [H] | 111.3 |
| methyl | CCC(=O)c1cccc(N(C)C)c1 | CCC(=O)c1cc[c]c(N(C)C)c1 + [H] | 111.3 |
| H | CC(=O)c1cccc(N(C)C)c1 | CC(=O)c1cc[c]c(N(C)C)c1 + [H] | 111.3 |
| vinyl | C=CCC(=O)c1cccc(N(C)C)c1 | C=CCC(=O)c1cc[c]c(N(C)C)c1 + [H] | 111.3 |
| amino | CN(C)c1cccc(C(=O)CN)c1 | CN(C)c1[c]ccc(C(=O)CN)c1 + [H] | 111.3 |
| chloro | CN(C)c1cccc(C(=O)CCl)c1 | CN(C)c1[c]ccc(C(=O)CCl)c1 + [H] | 111.3 |
| acetyl | CC(=O)CC(=O)c1cccc(N(C)C)c1 | CC(=O)CC(=O)c1cc[c]c(N(C)C)c1 + [H] | 111.4 |
| bromo | CN(C)c1cccc(C(=O)CBr)c1 | CN(C)c1[c]ccc(C(=O)CBr)c1 + [H] | 111.4 |
| carbamoyl | CN(C)c1cccc(C(=O)CC(N)=O)c1 | CN(C)c1[c]ccc(C(=O)CC(N)=O)c1 + [H] | 111.4 |
| acetoxy | CC(=O)OCC(=O)c1cccc(N(C)C)c1 | CC(=O)OCC(=O)c1cc[c]c(N(C)C)c1 + [H] | 111.4 |
| hydroxy | CN(C)c1cccc(C(=O)CO)c1 | CN(C)c1[c]ccc(C(=O)CO)c1 + [H] | 111.4 |
| hydroxymethyl | CN(C)c1cccc(C(=O)CCO)c1 | CN(C)c1[c]ccc(C(=O)CCO)c1 + [H] | 111.4 |
| mercapto | CN(C)c1cccc(C(=O)CS)c1 | CN(C)c1[c]ccc(C(=O)CS)c1 + [H] | 111.4 |
| fluoro | CN(C)c1cccc(C(=O)CF)c1 | CN(C)c1[c]ccc(C(=O)CF)c1 + [H] | 111.4 |
| formyl | CN(C)c1cccc(C(=O)CC=O)c1 | CN(C)c1[c]ccc(C(=O)CC=O)c1 + [H] | 111.4 |
| trifluoromethyl | CN(C)c1cccc(C(=O)CC(F)(F)F)c1 | CN(C)c1[c]ccc(C(=O)CC(F)(F)F)c1 + [H] | 111.5 |
| carboxy | CN(C)c1cccc(C(=O)CC(=O)O)c1 | CN(C)c1[c]ccc(C(=O)CC(=O)O)c1 + [H] | 111.5 |

| substituent | molecule | product | bond dissociation enthalpy (kcal/mol) |
| --- | --- | --- | --- |
| vinyl | C=CCC(=O)CC(C)=O | [CH2]C=C + CC(=O)C[C]=O | 69.7 |
| ethynyl | C#CCC(=O)CC(C)=O | C#C[CH2] + CC(=O)C[C]=O | 72.9 |
| phenyl | CC(=O)CC(=O)Cc1ccccc1 | CC(=O)C[C]=O + [CH2]c1ccccc1 | 72.9 |
| cyano | CC(=O)CC(=O)CC#N | CC(=O)C[C]=O + [CH2]C#N | 76.7 |
| dimethylamino | CC(=O)CC(=O)CN(C)C | CC(=O)C[C]=O + [CH2]N(C)C | 77.2 |
| mercapto | CC(=O)CC(=O)CS | CC(=O)C[C]=O + [CH2]S | 78.0 |
| acetamido | CC(=O)CC(=O)CNC(C)=O | CC(=O)C[C]=O + [CH2]NC(C)=O | 79.2 |
| carboxy | CC(=O)CC(=O)CC(=O)O | CC(=O)C[C]=O + [CH2]C(=O)O | 80.2 |
| methoxycarbonyl | COC(=O)CC(=O)CC(C)=O | [CH2]C(=O)OC + CC(=O)C[C]=O | 80.6 |
| methoxy | COCC(=O)CC(C)=O | [CH2]OC + CC(=O)C[C]=O | 80.8 |
| nitro | CC(=O)CC(=O)C[N+](=O)[O-] | CC(=O)C[C]=O + [CH2][N+](=O)[O-] | 81.5 |
| carbamoyl | CC(=O)CC(=O)CC(N)=O | CC(=O)C[C]=O + [CH2]C(N)=O | 82.1 |
| hydroxy | CC(=O)CC(=O)CO | CC(=O)C[C]=O + [CH2]O | 82.7 |
| fluoro | CC(=O)CC(=O)CF | CC(=O)C[C]=O + [CH2]F | 84.3 |
| tert-butyl | CC(=O)CC(=O)CC(C)(C)C | CC(=O)C[C]=O + [CH2]C(C)(C)C | 84.9 |
| trifluoromethyl | CC(=O)CC(=O)CC(F)(F)F | CC(=O)C[C]=O + [CH2]C(F)(F)F | 84.9 |
| methyl | CCC(=O)CC(C)=O | [CH2]C + CC(=O)C[C]=O | 84.9 |
| ethyl | CCCC(=O)CC(C)=O | [CH2]CC + CC(=O)C[C]=O | 85.2 |
| benzyl | CC(=O)CC(=O)CCc1ccccc1 | CC(=O)C[C]=O + [CH2]Cc1ccccc1 | 85.8 |
| aminomethyl | CC(=O)CC(=O)CCN | CC(=O)C[C]=O + [CH2]CN | 86.4 |